Computed reaction energies (gas phase, 298.15 K, ±0.6 kcal/mol)

reaction: reaction enthalpy (kcal/mol)
- C#CCC(O)CN(C)C + ClCl (chlorine) -> C#CC(Cl)C(O)CN(C)C + Cl (hydrogen chloride): -24.8
- C#CCC(O)CN(C)C -> C#CCC=CN(C)C + O (water): 9.4